# Calculated vibrations (gas phase, harmonic)

## CC(=O)CC(=O)c1ccccc1, C10H10O2

Frequencies (harmonic, cm-1): 32, 51, 78, 129, 138, 165, 209, 322, 404, 409, 426, 471, 500, 541, 607, 623, 698, 705, 753, 782, 844, 869, 916, 959, 985, 1003, 1015, 1018, 1045, 1052, 1078, 1107, 1157, 1176, 1203, 1237, 1272, 1316, 1334, 1360, 1401, 1471, 1480, 1483, 1487, 1532, 1630, 1648, 1728, 1774, 3046, 3084, 3117, 3156, 3169, 3185, 3195, 3202, 3210, 3214
Zero-point energy: 110.4 kcal/mol
Entropy at 298.15 K (vibrations below 60 cm^-1 counted as 60): 437.8 J/(mol K)
Rotational constants (GHz): 1.831, 0.613, 0.496

## O=[N+]([O-])/C=C/CBr, C3H4BrNO2

Frequencies (harmonic, cm-1): 47, 82, 148, 210, 288, 396, 532, 617, 719, 752, 856, 890, 986, 995, 1089, 1177, 1235, 1293, 1307, 1391, 1489, 1594, 1710, 3108, 3176, 3207, 3250
Zero-point energy: 46.5 kcal/mol
Entropy at 298.15 K (vibrations below 60 cm^-1 counted as 60): 370.4 J/(mol K)
Rotational constants (GHz): 6.256, 0.559, 0.549

## O=[N+]([O-])/C=C\CBr, C3H4BrNO2

Frequencies (harmonic, cm-1): 22, 35, 187, 209, 343, 403, 578, 616, 702, 774, 835, 908, 928, 986, 1057, 1170, 1232, 1273, 1380, 1408, 1487, 1589, 1704, 3114, 3176, 3228, 3256
Zero-point energy: 46.6 kcal/mol
Entropy at 298.15 K (vibrations below 60 cm^-1 counted as 60): 368.9 J/(mol K)
Rotational constants (GHz): 5.647, 0.647, 0.626

## O=C/C=C/c1ccc(Cl)cc1, C9H7ClO

Frequencies (harmonic, cm-1): 36, 92, 98, 128, 227, 254, 274, 361, 378, 414, 473, 512, 584, 644, 700, 717, 821, 838, 856, 871, 966, 984, 998, 1021, 1034, 1120, 1124, 1146, 1199, 1225, 1272, 1313, 1325, 1346, 1415, 1440, 1531, 1612, 1642, 1678, 1744, 2923, 3134, 3183, 3190, 3199, 3216, 3217
Zero-point energy: 83.6 kcal/mol
Entropy at 298.15 K (vibrations below 60 cm^-1 counted as 60): 415.7 J/(mol K)
Rotational constants (GHz): 4.575, 0.329, 0.307

## CN(C)c1ccnc(Cl)n1, C6H8ClN3

Frequencies (harmonic, cm-1): 55, 86, 105, 133, 182, 203, 245, 332, 397, 439, 451, 537, 555, 680, 712, 781, 820, 854, 987, 1001, 1013, 1091, 1127, 1136, 1164, 1218, 1225, 1250, 1318, 1399, 1419, 1448, 1467, 1492, 1503, 1512, 1521, 1557, 1589, 1638, 3016, 3028, 3091, 3116, 3150, 3172, 3185, 3241
Zero-point energy: 88.1 kcal/mol
Entropy at 298.15 K (vibrations below 60 cm^-1 counted as 60): 413.5 J/(mol K)
Rotational constants (GHz): 2.198, 0.771, 0.575